Computed bond strengths of C=CC(C=O)CC(C=C)c1ccc(F)cc1 (isolated molecules, 298.15 K, ±3 kJ/mol)

bond	radicals formed	bond dissociation enthalpy (kJ/mol)
C-F	C=CC(C=O)CC(C=C)c1cc[c]cc1 + [F] (fluorine atom)	530
C-H	C=CC(C=O)CC(C=C)c1c[c]c(F)cc1 + [H] (hydrogen atom)	481
C-H	C=CC(C=O)CC(C=C)c1[c]cc(F)cc1 + [H] (hydrogen atom)	473
C-H	[CH]=CC(C=O)CC(C=C)c1ccc(F)cc1 + [H] (hydrogen atom)	466
C-H	[CH]=CC(CC(C=C)C=O)c1ccc(F)cc1 + [H] (hydrogen atom)	465
C-H	C=[C]C(C=O)CC(C=C)c1ccc(F)cc1 + [H] (hydrogen atom)	454
C-H	C=[C]C(CC(C=C)C=O)c1ccc(F)cc1 + [H] (hydrogen atom)	453
C-H	C=CC([CH]C(C=C)c1ccc(F)cc1)C=O + [H] (hydrogen atom)	420
C-C	[CH]=C (vinyl radical) + C=CC(C[CH]C=O)c1ccc(F)cc1	381
C-C	C=C[CH]CC(C=C)C=O + Fc1cc[c]cc1	376
C-H	C=CC([C]=O)CC(C=C)c1ccc(F)cc1 + [H] (hydrogen atom)	376
C-C	C=CC(C=O)C[CH]c1ccc(F)cc1 + [CH]=C (vinyl radical)	371
C-H	C=C[C](CC(C=C)C=O)c1ccc(F)cc1 + [H] (hydrogen atom)	344
C-H	C=C[C](C=O)CC(C=C)c1ccc(F)cc1 + [H] (hydrogen atom)	320
C-C	C=C[CH]C=O + [CH2]C(C=C)c1ccc(F)cc1	298
C-C	C=C[CH]CC(C=C)c1ccc(F)cc1 + [CH]=O (formyl radical)	291
C-C	[CH2]C(C=C)C=O + C=C[CH]c1ccc(F)cc1	288